Heats of reaction (computed, isolated molecules, 298.15 K, ±3 kJ/mol)

reaction	type	heat of reaction (kJ/mol)	Gibbs energy of reaction (kJ/mol)
CN(CCl)C(N)C(=O)NCCO + Cl (hydrogen chloride) → CN(C)C(N)C(=O)NCCO + ClCl (chlorine)	reverse of the chlorination of a saturated carbon	129	128
CC(=O)NCCO + CN(C)CN → CN(C)C(N)C(=O)NCCO + C (methane)	reverse of the exchange of groups with methane	-28	-16
CN(C)C(N)C(=O)NCC=O + [H][H] (hydrogen) → CN(C)C(N)C(=O)NCCO	reverse of the loss of hydrogen from the alcohol	-76	-39
CN(C)C(N)(Cl)C(=O)NCCO + Cl (hydrogen chloride) → CN(C)C(N)C(=O)NCCO + ClCl (chlorine)	reverse of the chlorination of a saturated carbon	135	130
CN(C)C(N)C(=O)O + NCCO (ethanolamine) → CN(C)C(N)C(=O)NCCO + O (water)	reverse of the hydrolysis of the C(=O)-N bond	-41	-36
CC(N)N(C)C + O=CNCCO → CN(C)C(N)C(=O)NCCO + C (methane)	reverse of the exchange of groups with methane	-45	-36
C=CNC(=O)C(N)N(C)C + O (water) → CN(C)C(N)C(=O)NCCO	reverse of the loss of water	-25	21